## Calculated conformers (isolated molecules, atoms numbered as in the SMILES, hydrogens last, machine-learned potential, ±0.1 kcal/mol)

### C=C(C)COC(=O)OCCCO

conformer  shape                                                                                      relative energy (kcal/mol)
1          C1-C2-C4-O5 123°; C2-C4-O5-C6 101°; C4-O5-C6-O7 3°; O5-C6-O8-C9 172°; C6-O8-C9-C10 -78°    0.00
2          C1-C2-C4-O5 118°; C2-C4-O5-C6 -88°; C4-O5-C6-O7 -6°; O5-C6-O8-C9 176°; C6-O8-C9-C10 178°   0.56
3          C1-C2-C4-O5 120°; C2-C4-O5-C6 99°; C4-O5-C6-O7 1°; O5-C6-O8-C9 -179°; C6-O8-C9-C10 179°    1.06
4          C1-C2-C4-O5 118°; C2-C4-O5-C6 -87°; C4-O5-C6-O7 -6°; O5-C6-O8-C9 176°; C6-O8-C9-C10 -80°   1.23
5          C1-C2-C4-O5 124°; C2-C4-O5-C6 177°; C4-O5-C6-O7 0°; O5-C6-O8-C9 -180°; C6-O8-C9-C10 -179°  1.43

### C=C(C)COC(=O)OCCO

conformer  shape                                                                                                                       relative energy (kcal/mol)
1          C1-C2-C4-O5 125°; C2-C4-O5-C6 179°; C4-O5-C6-O7 -1°; O5-C6-O8-C9 176°; C6-O8-C9-C10 73°; hydrogen bond O11-H···O7 1.92 Å    0.00
2          C1-C2-C4-O5 119°; C2-C4-O5-C6 -88°; C4-O5-C6-O7 -4°; O5-C6-O8-C9 -177°; C6-O8-C9-C10 -75°; hydrogen bond O11-H···O7 1.92 Å  0.07
3          C1-C2-C4-O5 4°; C2-C4-O5-C6 87°; C4-O5-C6-O7 4°; O5-C6-O8-C9 176°; C6-O8-C9-C10 73°; hydrogen bond O11-H···O7 1.92 Å        0.10
4          C1-C2-C4-O5 0°; C2-C4-O5-C6 -178°; C4-O5-C6-O7 -2°; O5-C6-O8-C9 175°; C6-O8-C9-C10 73°; hydrogen bond O11-H···O7 1.92 Å     0.20
5          C1-C2-C4-O5 -4°; C2-C4-O5-C6 -87°; C4-O5-C6-O7 -7°; O5-C6-O8-C9 177°; C6-O8-C9-C10 -88°                                     0.46

### C=C(C)COC(=O)OCNC(C)=O

conformer  shape                                                                                       relative energy (kcal/mol)
1          C1-C2-C4-O5 -123°; C2-C4-O5-C6 -174°; C4-O5-C6-O7 0°; O5-C6-O8-C9 179°; C6-O8-C9-N10 68°    0.00
2          C1-C2-C4-O5 -124°; C2-C4-O5-C6 -179°; C4-O5-C6-O7 0°; O5-C6-O8-C9 -179°; C6-O8-C9-N10 -69°  0.04
3          C1-C2-C4-O5 -118°; C2-C4-O5-C6 87°; C4-O5-C6-O7 4°; O5-C6-O8-C9 180°; C6-O8-C9-N10 68°      0.14
4          C1-C2-C4-O5 1°; C2-C4-O5-C6 -178°; C4-O5-C6-O7 0°; O5-C6-O8-C9 -178°; C6-O8-C9-N10 -68°     0.25
5          C1-C2-C4-O5 124°; C2-C4-O5-C6 176°; C4-O5-C6-O7 0°; O5-C6-O8-C9 179°; C6-O8-C9-N10 -178°    2.70

### C=C(C)COC(=O)OCOC

conformer  shape                                                                                     relative energy (kcal/mol)
1          C1-C2-C4-O5 126°; C2-C4-O5-C6 178°; C4-O5-C6-O7 1°; O5-C6-O8-C9 -173°; C6-O8-C9-O10 86°   0.00
2          C1-C2-C4-O5 123°; C2-C4-O5-C6 173°; C4-O5-C6-O7 -1°; O5-C6-O8-C9 172°; C6-O8-C9-O10 -84°  0.02
3          C1-C2-C4-O5 -1°; C2-C4-O5-C6 179°; C4-O5-C6-O7 0°; O5-C6-O8-C9 173°; C6-O8-C9-O10 -85°    0.18
4          C1-C2-C4-O5 124°; C2-C4-O5-C6 177°; C4-O5-C6-O7 0°; O5-C6-O8-C9 -178°; C6-O8-C9-O10 180°  0.75
5          C1-C2-C4-O5 -1°; C2-C4-O5-C6 177°; C4-O5-C6-O7 0°; O5-C6-O8-C9 180°; C6-O8-C9-O10 -179°   0.98

### C=C(C)COC(=O)OCOc1ccccc1

conformer  shape                                                                                       relative energy (kcal/mol)
1          C1-C2-C4-O5 -125°; C2-C4-O5-C6 -177°; C4-O5-C6-O7 -1°; O5-C6-O8-C9 -175°; C6-O8-C9-O10 81°  0.00
2          C1-C2-C4-O5 123°; C2-C4-O5-C6 176°; C4-O5-C6-O7 0°; O5-C6-O8-C9 -174°; C6-O8-C9-O10 81°     0.08
3          C1-C2-C4-O5 123°; C2-C4-O5-C6 100°; C4-O5-C6-O7 0°; O5-C6-O8-C9 -174°; C6-O8-C9-O10 81°     0.25
4          C1-C2-C4-O5 125°; C2-C4-O5-C6 100°; C4-O5-C6-O7 2°; O5-C6-O8-C9 177°; C6-O8-C9-O10 -126°    0.41
5          C1-C2-C4-O5 -116°; C2-C4-O5-C6 88°; C4-O5-C6-O7 6°; O5-C6-O8-C9 -177°; C6-O8-C9-O10 177°    1.42

### C=C(C)COC(=O)OCc1ccc(OC)cc1

conformer  shape                                                                                       relative energy (kcal/mol)
1          C1-C2-C4-O5 -4°; C2-C4-O5-C6 -82°; C4-O5-C6-O7 -7°; O5-C6-O8-C9 -173°; C6-O8-C9-C10 83°     0.00
2          C1-C2-C4-O5 -126°; C2-C4-O5-C6 -174°; C4-O5-C6-O7 -1°; O5-C6-O8-C9 -176°; C6-O8-C9-C10 82°  0.00
3          C1-C2-C4-O5 -124°; C2-C4-O5-C6 -174°; C4-O5-C6-O7 0°; O5-C6-O8-C9 -176°; C6-O8-C9-C10 84°   0.01
4          C1-C2-C4-O5 -118°; C2-C4-O5-C6 87°; C4-O5-C6-O7 5°; O5-C6-O8-C9 -175°; C6-O8-C9-C10 82°     0.19
5          C1-C2-C4-O5 1°; C2-C4-O5-C6 -178°; C4-O5-C6-O7 1°; O5-C6-O8-C9 -176°; C6-O8-C9-C10 82°      0.34